Bond dissociation enthalpy by substituent, calculated (gas phase, 298.15 K, ±0.6 kcal/mol):

substituent: molecule, product, bond dissociation enthalpy (kcal/mol)
carbamoyl: C#Cc1ccc(C(N)=O)cc1, C#Cc1c[c]c(C(N)=O)cc1 + [H], 111.0
tert-butyl: C#Cc1ccc(C(C)(C)C)cc1, C#Cc1c[c]c(C(C)(C)C)cc1 + [H], 111.5
acetyl: C#Cc1ccc(C(C)=O)cc1, C#Cc1c[c]c(C(C)=O)cc1 + [H], 112.0
isopropyl: C#Cc1ccc(C(C)C)cc1, C#Cc1c[c]c(C(C)C)cc1 + [H], 112.2
hydroxymethyl: C#Cc1ccc(CO)cc1, C#Cc1c[c]c(CO)cc1 + [H], 112.2
cyclopropyl: C#Cc1ccc(C2CC2)cc1, C#Cc1c[c]c(C2CC2)cc1 + [H], 112.3
ethyl: C#Cc1ccc(CC)cc1, C#Cc1c[c]c(CC)cc1 + [H], 112.7
methyl: C#Cc1ccc(C)cc1 ((4-methylphenyl)acetylene), C#Cc1c[c]c(C)cc1 + [H], 112.7
methoxy: C#Cc1ccc(OC)cc1 ((4-methoxyphenyl)acetylene), C#Cc1c[c]c(OC)cc1 + [H], 112.7
H: C#Cc1ccccc1 (ethynylbenzene), C#Cc1c[c]ccc1 + [H], 112.9
benzyl: C#Cc1ccc(Cc2ccccc2)cc1, C#Cc1c[c]c(Cc2ccccc2)cc1 + [H], 113.1
amino: C#Cc1ccc(N)cc1 ((4-aminophenyl)acetylene), C#Cc1c[c]c(N)cc1 + [H], 113.4
hydroxy: C#Cc1ccc(O)cc1, C#Cc1c[c]c(O)cc1 + [H], 113.5
acetoxy: C#Cc1ccc(OC(C)=O)cc1, C#Cc1c[c]c(OC(C)=O)cc1 + [H], 113.7
methoxycarbonyl: C#Cc1ccc(C(=O)OC)cc1, C#Cc1c[c]c(C(=O)OC)cc1 + [H], 113.9
carboxy: C#Cc1ccc(C(=O)O)cc1, C#Cc1c[c]c(C(=O)O)cc1 + [H], 114.1
trifluoromethyl: C#Cc1ccc(C(F)(F)F)cc1 ((4-(trifluoromethyl)phenyl)acetylene), C#Cc1c[c]c(C(F)(F)F)cc1 + [H], 114.4
methylsulfonyl: C#Cc1ccc(S(C)(=O)=O)cc1, C#Cc1c[c]c(S(C)(=O)=O)cc1 + [H], 114.6
fluoro: C#Cc1ccc(F)cc1 ((4-fluorophenyl)acetylene), C#Cc1c[c]c(F)cc1 + [H], 115.4
nitro: C#Cc1ccc([N+](=O)[O-])cc1 ((4-nitrophenyl)acetylene), C#Cc1c[c]c([N+](=O)[O-])cc1 + [H], 115.8

4-methylphenyl: COC(=O)Cc1cccc(-c2ccc(C)cc2)c1, COC(=O)Cc1c[c]cc(-c2ccc(C)cc2)c1 + [H], 112.6
diazomethyl: COC(=O)Cc1cccc(C=[N+]=[N-])c1, COC(=O)Cc1c[c]cc(C=[N+]=[N-])c1 + [H], 112.7
H: COC(=O)Cc1ccccc1, COC(=O)Cc1c[c]ccc1 + [H], 112.7
2-furyl: COC(=O)Cc1cccc(-c2ccco2)c1, COC(=O)Cc1c[c]cc(-c2ccco2)c1 + [H], 112.8
methylperoxy: COOc1cccc(CC(=O)OC)c1, COOc1c[c]cc(CC(=O)OC)c1 + [H], 112.8
hydroperoxy: COC(=O)Cc1cccc(OO)c1, COC(=O)Cc1c[c]cc(OO)c1 + [H], 112.9
dimethoxyphosphoryl: COC(=O)Cc1cccc(P(=O)(OC)OC)c1, COC(=O)Cc1c[c]cc(P(=O)(OC)OC)c1 + [H], 113.0
phosphono: COC(=O)Cc1cccc(P(=O)(O)O)c1, COC(=O)Cc1c[c]cc(P(=O)(O)O)c1 + [H], 113.0
azidocarbonyl: COC(=O)Cc1cccc(C(=O)N=[N+]=[N-])c1, COC(=O)Cc1c[c]cc(C(=O)N=[N+]=[N-])c1 + [H], 113.2
nitroamino: COC(=O)Cc1cccc(N[N+](=O)[O-])c1, COC(=O)Cc1c[c]cc(N[N+](=O)[O-])c1 + [H], 113.2
methylsulfonyloxy: COC(=O)Cc1cccc(OS(C)(=O)=O)c1, COC(=O)Cc1c[c]cc(OS(C)(=O)=O)c1 + [H], 113.3
nitrooxy: COC(=O)Cc1cccc(O[N+](=O)[O-])c1, COC(=O)Cc1c[c]cc(O[N+](=O)[O-])c1 + [H], 113.4